Enthalpies of isomers (calculated, gas phase, 298.15 K, from a machine-learned potential, ±1 kJ/mol)

C7H8OS:

isomer: ΔH relative to the lowest isomer listed (kJ/mol)
- CC#C[C@H]1C=C1[S@@](C)=O: 3.6
- CC#C[C@H]1C=C1[S@](C)=O: 0.0

C4H6B2N4O5:

- O/N=C/OB(OB(O)O)c1cncnn1: 1.9
- O/N=C\OB(OB(O)O)c1cncnn1: 0.0

C11H14O3S:

- Cc1ccc(C/C(O)=C\S(C)(=O)=O)cc1: 29.2
- Cc1ccc(C/C(O)=C/S(C)(=O)=O)cc1: 0.0